## Computed conformers (gas phase, atoms numbered as in the SMILES, hydrogens last, ±0.1 kcal/mol)

### C=CCC/C(=N/CS(C)(=O)=O)OC

| conformer | shape | energy above the lowest (kcal/mol) |
| --- | --- | --- |
| 1 | C1-C2-C3-C4 -7°; C2-C3-C4-C5 77°; C3-C4-C5-N6 9°; C5-N6-C7-S8 92°; N6-C7-S8-C9 61° | 0.00 |
| 2 | C1-C2-C3-C4 -115°; C2-C3-C4-C5 -58°; C3-C4-C5-N6 -74°; C5-N6-C7-S8 -95°; N6-C7-S8-C9 -63° | 0.43 |
| 3 | C1-C2-C3-C4 -117°; C2-C3-C4-C5 -177°; C3-C4-C5-N6 1°; C5-N6-C7-S8 92°; N6-C7-S8-C9 61° | 0.47 |
| 4 | C1-C2-C3-C4 -1°; C2-C3-C4-C5 -180°; C3-C4-C5-N6 -2°; C5-N6-C7-S8 91°; N6-C7-S8-C9 62° | 0.61 |
| 5 | C1-C2-C3-C4 0°; C2-C3-C4-C5 -177°; C3-C4-C5-N6 -110°; C5-N6-C7-S8 88°; N6-C7-S8-C9 62° | 0.89 |

### COc1ccc(CC(CC(=O)O)(OC)OC)cc1

| conformer | shape | energy above the lowest (kcal/mol) |
| --- | --- | --- |
| 1 | C1-O2-C3-C4 -180°; C5-C6-C7-C8 78°; C6-C7-C8-C9 53°; C7-C8-C9-C10 56°; C8-C9-C10-O11 -136°; hydrogen bond O12-H···O15 1.79 Å | 0.00 |
| 2 | C1-O2-C3-C4 -1°; C5-C6-C7-C8 -80°; C6-C7-C8-C9 -54°; C7-C8-C9-C10 -69°; C8-C9-C10-O11 60° | 0.44 |
| 3 | C1-O2-C3-C4 179°; C5-C6-C7-C8 -109°; C6-C7-C8-C9 52°; C7-C8-C9-C10 68°; C8-C9-C10-O11 -61° | 0.57 |
| 4 | C1-O2-C3-C4 -179°; C5-C6-C7-C8 -115°; C6-C7-C8-C9 52°; C7-C8-C9-C10 -72°; C8-C9-C10-O11 -59° | 1.87 |

### C=CO[C@H](/C=C/c1ccco1)C(=C)C

| conformer | shape | energy above the lowest (kcal/mol) |
| --- | --- | --- |
| 1 | C1-C2-O3-C4 -1°; C2-O3-C4-C5 -167°; O3-C4-C5-C6 -5°; C5-C6-C7-C8 -180°; O3-C4-C12-C13 -143° | 0.00 |
| 2 | C1-C2-O3-C4 7°; C2-O3-C4-C5 -81°; O3-C4-C5-C6 -8°; C5-C6-C7-C8 -179°; O3-C4-C12-C13 -128° | 0.54 |
| 3 | C1-C2-O3-C4 -2°; C2-O3-C4-C5 -163°; O3-C4-C5-C6 -138°; C5-C6-C7-C8 -177°; O3-C4-C12-C13 -144° | 0.67 |
| 4 | C1-C2-O3-C4 -168°; C2-O3-C4-C5 -171°; O3-C4-C5-C6 -4°; C5-C6-C7-C8 179°; O3-C4-C12-C13 -129° | 0.77 |

### C=CO[C@H](/C=C\c1ccco1)C(=C)C

| conformer | shape | energy above the lowest (kcal/mol) |
| --- | --- | --- |
| 1 | C1-C2-O3-C4 0°; C2-O3-C4-C5 -77°; O3-C4-C5-C6 138°; C5-C6-C7-C8 -177°; O3-C4-C12-C13 10° | 0.00 |
| 2 | C1-C2-O3-C4 2°; C2-O3-C4-C5 -76°; O3-C4-C5-C6 145°; C5-C6-C7-C8 24°; O3-C4-C12-C13 133° | 0.33 |
| 3 | C1-C2-O3-C4 1°; C2-O3-C4-C5 -78°; O3-C4-C5-C6 140°; C5-C6-C7-C8 -175°; O3-C4-C12-C13 133° | 0.65 |
| 4 | C1-C2-O3-C4 -2°; C2-O3-C4-C5 -167°; O3-C4-C5-C6 143°; C5-C6-C7-C8 -180°; O3-C4-C12-C13 -142° | 0.74 |
| 5 | C1-C2-O3-C4 -167°; C2-O3-C4-C5 -173°; O3-C4-C5-C6 145°; C5-C6-C7-C8 -177°; O3-C4-C12-C13 -128° | 1.56 |